## Bond dissociation enthalpies of N#Cc1nc2ccc(C3CC3)cc2[nH]1 (calculated, gas phase, 298.15 K, ±0.03 eV)

{"bond": "C-C", "radicals_formed": "[C]#N + [c]1nc2ccc(C3CC3)cc2[nH]1", "bond_dissociation_enthalpy_ev": 5.777}
{"bond": "C-H", "radicals_formed": "N#Cc1nc2[c]cc(C3CC3)cc2[nH]1 + [H]", "bond_dissociation_enthalpy_ev": 4.981}
{"bond": "C-H", "radicals_formed": "N#Cc1nc2ccc(C3CC3)[c]c2[nH]1 + [H]", "bond_dissociation_enthalpy_ev": 4.937}
{"bond": "C-C", "radicals_formed": "N#Cc1nc2cc[c]cc2[nH]1 + [CH]1CC1", "bond_dissociation_enthalpy_ev": 4.912}
{"bond": "C-H", "radicals_formed": "N#Cc1nc2c[c]c(C3CC3)cc2[nH]1 + [H]", "bond_dissociation_enthalpy_ev": 4.884}
{"bond": "C-H", "radicals_formed": "N#Cc1nc2ccc(C3[CH]C3)cc2[nH]1 + [H]", "bond_dissociation_enthalpy_ev": 4.694}
{"bond": "C-H", "radicals_formed": "N#Cc1nc2ccc([C]3CC3)cc2[nH]1 + [H]", "bond_dissociation_enthalpy_ev": 4.198}
{"bond": "N-H", "radicals_formed": "N#CC1=Nc2ccc(C3CC3)cc2[N]1 + [H]", "bond_dissociation_enthalpy_ev": 4.192}